Calculated positions (Å), molecules relaxed and distorted. Atoms in the order of the SMILES, hydrogens last

CS(=O)(=O)OCO

190.8 kJ/mol higher:
atom x y z
C1 -0.684 1.677 -1.006
S2 0.502 0.609 -0.221
O3 1.546 1.439 0.296
O4 0.954 -0.359 -1.071
O5 -0.426 -0.151 0.866
C6 -0.016 -1.424 1.272
O7 -0.453 -2.397 0.186
H8 -0.117 2.239 -1.795
H9 -0.974 2.248 -0.166
H10 -1.502 1.018 -1.542
H11 1.316 -1.367 1.285
H12 -0.337 -1.767 2.193
H13 0.298 -2.163 -0.529

Relaxed:
atom x y z
C1 -0.680 1.629 -0.993
S2 0.563 0.674 -0.211
O3 1.491 1.539 0.429
O4 1.052 -0.323 -1.117
O5 -0.331 -0.050 0.874
C6 0.080 -1.408 1.210
O7 -0.362 -2.319 0.285
H8 -0.178 2.207 -1.765
H9 -1.125 2.288 -0.253
H10 -1.416 0.959 -1.424
H11 1.163 -1.408 1.326
H12 -0.417 -1.601 2.153
H13 0.159 -2.187 -0.514

CC(=O)N/C=C/C=C/CC(=O)O

37.1 kJ/mol higher:
atom x y z
C1 2.465 -3.836 -2.317
C2 1.323 -2.857 -2.238
O3 0.472 -2.771 -3.099
N4 1.299 -2.077 -1.108
C5 0.375 -1.145 -0.789
C6 0.253 -0.362 0.224
C7 -0.801 0.608 0.436
C8 -0.882 1.402 1.512
C9 -1.980 2.390 1.721
C10 -1.469 3.774 2.025
O11 -0.334 4.070 2.289
O12 -2.469 4.681 1.994
H13 2.863 -3.822 -3.327
H14 3.261 -3.622 -1.607
H15 2.077 -4.834 -2.121
H16 2.036 -2.182 -0.434
H17 -0.442 -1.097 -1.650
H18 1.024 -0.440 0.983
H19 -1.558 0.682 -0.337
H20 -0.121 1.346 2.281
H21 -2.640 2.447 0.855
H22 -2.611 2.109 2.569
H23 -2.069 5.532 2.215

Relaxed:
atom x y z
C1 2.465 -3.836 -2.317
C2 1.323 -2.857 -2.238
O3 0.472 -2.771 -3.099
N4 1.299 -2.077 -1.108
C5 0.301 -1.140 -0.867
C6 0.253 -0.362 0.224
C7 -0.801 0.608 0.436
C8 -0.882 1.402 1.512
C9 -1.980 2.390 1.721
C10 -1.469 3.774 2.025
O11 -0.334 4.070 2.289
O12 -2.469 4.681 1.994
H13 2.863 -3.822 -3.327
H14 3.261 -3.622 -1.607
H15 2.077 -4.834 -2.121
H16 2.036 -2.182 -0.434
H17 -0.442 -1.097 -1.650
H18 1.024 -0.440 0.983
H19 -1.558 0.682 -0.337
H20 -0.121 1.346 2.281
H21 -2.640 2.447 0.855
H22 -2.611 2.109 2.569
H23 -2.069 5.532 2.215

OCC[C@H]1CC[C@@H]1[C@H]1CO1

Relaxed:
atom x y z
O1 2.522 0.344 -0.525
C2 2.029 1.400 0.278
C3 0.635 1.853 -0.133
C4 -0.496 0.931 0.279
C5 -1.891 1.188 -0.338
C6 -2.099 -0.338 -0.428
C7 -0.569 -0.518 -0.281
C8 -0.124 -1.635 0.602
C9 0.481 -2.857 0.074
O10 1.294 -1.862 0.713
H11 2.206 -0.490 -0.154
H12 2.041 1.120 1.337
H13 2.725 2.231 0.153
H14 0.445 2.841 0.296
H15 0.629 1.970 -1.220
H16 -0.572 0.892 1.370
H17 -1.793 1.634 -1.327
H18 -2.606 1.765 0.244
H19 -2.566 -0.740 -1.324
H20 -2.622 -0.723 0.447
H21 -0.073 -0.577 -1.250
H22 -0.630 -1.702 1.560
H23 0.400 -3.785 0.624
H24 0.631 -2.943 -0.995

116.3 kJ/mol higher:
atom x y z
O1 2.522 0.344 -0.525
C2 2.029 1.400 0.278
C3 0.635 1.853 -0.133
C4 -0.496 0.931 0.279
C5 -1.891 1.188 -0.338
C6 -2.099 -0.338 -0.428
C7 -0.569 -0.518 -0.281
C8 -0.024 -1.622 0.410
C9 0.481 -2.857 0.074
O10 1.294 -1.862 0.713
H11 2.206 -0.490 -0.154
H12 2.041 1.120 1.337
H13 2.725 2.231 0.153
H14 0.445 2.841 0.296
H15 0.629 1.970 -1.220
H16 -0.572 0.892 1.370
H17 -1.793 1.634 -1.327
H18 -2.606 1.765 0.244
H19 -2.566 -0.740 -1.324
H20 -2.622 -0.723 0.447
H21 -0.073 -0.577 -1.250
H22 -0.630 -1.702 1.560
H23 0.400 -3.785 0.624
H24 0.631 -2.943 -0.995

C#CCC(=O)N(C)CCCl

Relaxed:
atom x y z
C1 2.689 2.396 0.220
C2 2.410 1.231 0.344
C3 2.041 -0.174 0.499
C4 0.566 -0.361 0.843
O5 0.241 -0.811 1.931
N6 -0.356 -0.021 -0.092
C7 -0.068 0.550 -1.394
C8 -1.751 -0.127 0.299
C9 -2.261 -1.552 0.314
Cl10 -2.199 -2.286 -1.317
H11 2.945 3.421 0.119
H12 2.293 -0.727 -0.408
H13 2.591 -0.617 1.324
H14 0.979 0.427 -1.646
H15 -0.296 1.616 -1.409
H16 -0.667 0.041 -2.146
H17 -2.339 0.475 -0.391
H18 -1.867 0.273 1.308
H19 -1.654 -2.169 0.966
H20 -3.299 -1.582 0.633

15.0 kJ/mol higher:
atom x y z
C1 2.708 2.379 0.228
C2 2.398 1.240 0.359
C3 2.035 -0.177 0.513
C4 0.564 -0.340 0.865
O5 0.243 -0.803 1.911
N6 -0.366 -0.013 -0.081
C7 -0.061 0.541 -1.379
C8 -1.742 -0.116 0.284
C9 -2.261 -1.566 0.311
Cl10 -2.207 -2.326 -1.288
H11 2.920 3.403 0.143
H12 2.267 -0.728 -0.378
H13 2.574 -0.611 1.340
H14 0.996 0.435 -1.662
H15 -0.311 1.611 -1.403
H16 -0.649 0.053 -2.139
H17 -2.327 0.455 -0.395
H18 -1.842 0.272 1.316
H19 -1.700 -2.199 0.969
H20 -3.312 -1.582 0.645